Bond lengths and angles, calculated (gas phase, atoms numbered as in the SMILES, hydrogens last)

C=C(/C=C\[S@@](C)=O)C(C)(C)C

bond: length (Å)
C1=C2: 1.339
C2-C3: 1.474
C3=C4: 1.338
C4-S5: 1.776
S5-C6: 1.802
S5=O7: 1.483
C2-C8: 1.523
C8-C9: 1.533
C8-C10: 1.534
C8-C11: 1.525

angle: value (degrees)
C1-C2-C3: 119.6
C1-C2-C8: 123.9
C3-C2-C8: 116.4
C2-C3-C4: 125.9
C3-C4-S5: 125.5
C4-S5-C6: 96.2
C4-S5-O7: 104.9
C6-S5-O7: 105.5
C2-C8-C9: 108.8
C2-C8-C10: 109.7
C2-C8-C11: 111.8
C9-C8-C10: 109.3
C9-C8-C11: 108.9
C10-C8-C11: 108.4

C=C(/C=C\[S@@](C)=O)CCl

bond: length (Å)
C1=C2: 1.342
C2-C3: 1.464
C3=C4: 1.341
C4-S5: 1.780
S5-C6: 1.797
S5=O7: 1.483
C2-C8: 1.495
C8-Cl9: 1.797

angle: value (degrees)
C1-C2-C3: 118.6
C1-C2-C8: 119.0
C3-C2-C8: 122.4
C2-C3-C4: 131.3
C3-C4-S5: 129.3
C4-S5-C6: 95.5
C4-S5-O7: 104.7
C6-S5-O7: 106.3
C2-C8-Cl9: 111.0